## Bond lengths and angles, computed (gas phase, atoms numbered as in the SMILES, hydrogens last)

### C#Cc1ccc(C)[nH]1

bond: length (Å)
C1#C2: 1.208
C2-C3: 1.415
C3:C4: 1.378
C4:C5: 1.417
C5:C6: 1.377
C6-C7: 1.488
C6:N8: 1.366
N8:C3: 1.378

angle: value (degrees)
C1-C2-C3: 179.4
C2-C3-C4: 131.1
C2-C3-N8: 121.6
C4-C3-N8: 107.3
C3-C4-C5: 107.3
C4-C5-C6: 108.0
C5-C6-C7: 130.9
C5-C6-N8: 107.2
C7-C6-N8: 121.8
C6-N8-C3: 110.3

### C#Cc1ccc(Cc2ccccc2)[nH]1

bond: length (Å)
C1#C2: 1.208
C2-C3: 1.415
C3:C4: 1.380
C4:C5: 1.417
C5:C6: 1.378
C6-C7: 1.497
C7-C8: 1.509
C8:C9: 1.397
C9:C10: 1.388
C10:C11: 1.393
C11:C12: 1.388
C12:C13: 1.394
C6:N14: 1.365
N14:C3: 1.376
C13:C8: 1.392

angle: value (degrees)
C1-C2-C3: 179.2
C2-C3-C4: 131.1
C2-C3-N14: 121.6
C4-C3-N14: 107.3
C3-C4-C5: 107.3
C4-C5-C6: 107.7
C5-C6-C7: 131.2
C5-C6-N14: 107.5
C7-C6-N14: 121.3
C6-C7-C8: 112.4
C7-C8-C9: 120.3
C7-C8-C13: 120.8
C9-C8-C13: 118.8
C8-C9-C10: 120.6

### C#Cc1ccc(F)[nH]1

bond: length (Å)
C1#C2: 1.208
C2-C3: 1.413
C3:C4: 1.377
C4:C5: 1.423
C5:C6: 1.365
C6-F7: 1.324
C6:N8: 1.353
N8:C3: 1.384

angle: value (degrees)
C1-C2-C3: 179.4
C2-C3-C4: 131.2
C2-C3-N8: 121.4
C4-C3-N8: 107.3
C3-C4-C5: 108.3
C4-C5-C6: 105.4
C5-C6-F7: 130.4
C5-C6-N8: 110.7
F7-C6-N8: 118.8
C6-N8-C3: 108.2

### C#Cc1ccc(OC(C)=O)[nH]1

bond: length (Å)
C1#C2: 1.208
C2-C3: 1.414
C3:C4: 1.379
C4:C5: 1.417
C5:C6: 1.371
C6-O7: 1.371
O7-C8: 1.354
C8-C9: 1.496
C8=O10: 1.203
C6:N11: 1.358
N11:C3: 1.380

angle: value (degrees)
C1-C2-C3: 179.7
C2-C3-C4: 130.9
C2-C3-N11: 121.4
C4-C3-N11: 107.7
C3-C4-C5: 107.9
C4-C5-C6: 106.1
C5-C6-O7: 124.9
C5-C6-N11: 109.9
O7-C6-N11: 125.1
C6-O7-C8: 122.1
O7-C8-C9: 109.9
O7-C8-O10: 124.3
C9-C8-O10: 125.8
C6-N11-C3: 108.4

### C#Cc1ccc[nH]1

bond: length (Å)
C1#C2: 1.208
C2-C3: 1.415
C3:C4: 1.381
C4:C5: 1.416
C5:C6: 1.376
C6:N7: 1.364
N7:C3: 1.374

angle: value (degrees)
C1-C2-C3: 179.6
C2-C3-C4: 131.0
C2-C3-N7: 121.6
C4-C3-N7: 107.4
C3-C4-C5: 107.4
C4-C5-C6: 107.4
C5-C6-N7: 108.0
C6-N7-C3: 109.8

### C=C(C)c1ccc(B(O)O)[nH]1

bond: length (Å)
C1=C2: 1.340
C2-C3: 1.501
C2-C4: 1.459
C4:C5: 1.388
C5:C6: 1.411
C6:C7: 1.387
C7-B8: 1.541
B8-O9: 1.366
B8-O10: 1.366
C7:N11: 1.374
N11:C4: 1.363

angle: value (degrees)
C1-C2-C3: 121.3
C1-C2-C4: 122.9
C3-C2-C4: 115.8
C2-C4-C5: 129.2
C2-C4-N11: 123.9
C5-C4-N11: 106.9
C4-C5-C6: 107.5
C5-C6-C7: 108.1
C6-C7-B8: 132.8
C6-C7-N11: 106.2
B8-C7-N11: 121.0
C7-B8-O9: 124.2
C7-B8-O10: 117.4
O9-B8-O10: 118.5